**Conformers (computed, gas phase, atoms numbered as in the SMILES, hydrogens last, from a machine-learned potential, ±0.1 kcal/mol)**

**CC(=O)[C@H](c1nnc(Br)o1)N(/C=N/O)c1nsc(Br)c1C**

conformer,shape,relative energy (kcal/mol)
1,C1-C2-C4-C5 170°; C2-C4-C5-N6 114°; C2-C4-N11-C12 -103°; C4-N11-C12-N13 -3°; C12-N13-O14-H27 179°,0.00
2,C1-C2-C4-C5 -55°; C2-C4-C5-N6 19°; C2-C4-N11-C12 -75°; C4-N11-C12-N13 -16°; C12-N13-O14-H27 -174°,0.17
3,C1-C2-C4-C5 -91°; C2-C4-C5-N6 97°; C2-C4-N11-C12 -62°; C4-N11-C12-N13 4°; C12-N13-O14-H27 180°,0.57
4,C1-C2-C4-C5 85°; C2-C4-C5-N6 -68°; C2-C4-N11-C12 -63°; C4-N11-C12-N13 8°; C12-N13-O14-H27 177°,0.58
5,C1-C2-C4-C5 172°; C2-C4-C5-N6 116°; C2-C4-N11-C12 -94°; C4-N11-C12-N13 149°; C12-N13-O14-H27 176°,0.88

**CSC(=C=O)Cc1ccc(C)cc1**

conformer,shape,relative energy (kcal/mol)
1,C1-S2-C3-C4 -94°; S2-C3-C6-C7 -63°; C3-C6-C7-C8 -75°,0.00
2,C1-S2-C3-C4 -95°; S2-C3-C6-C7 -62°; C3-C6-C7-C8 101°,0.00
3,C1-S2-C3-C4 -94°; S2-C3-C6-C7 -61°; C3-C6-C7-C8 -78°,0.03
4,C1-S2-C3-C4 -101°; S2-C3-C6-C7 63°; C3-C6-C7-C8 -96°,1.56